Electron affinities of radicals, calculated (isolated molecules, 298.15 K, ±1.9 kJ/mol):

radical,anion,electron affinity (kJ/mol)
[C]#CC(CC(F)F)=NO,[C-]#CC(CC(F)F)=NO,365
C#CC(CC(F)F)=N[O],C#CC(CC(F)F)=N[O-],238
[C]#CC(CC=C)=NO,[C-]#CC(CC=C)=NO,338
C#CC(CC=C)=N[O],C#CC(CC=C)=N[O-],205
[C]#CC(CF)=NO,[C-]#CC(CF)=NO,349
C#CC(CF)=N[O],C#CC(CF)=N[O-],224